## Computed enthalpies of isomers (isolated molecules, 298.15 K, from a machine-learned potential, ±1.5 kJ/mol)

### C10H20O2

| isomer | relative enthalpy (kJ/mol) |
| --- | --- |
| CCC[C@H](CC(C)C)C(=O)OC | 0 |
| CC(=O)CC[C@H](CO)C(C)(C)C | 37 |
| COC[C@H](CC=O)CC(C)(C)C | 107 |
| C=C(C)COCOCC(C)(C)C | 142 |
| CC(C)(C)COCOCC1CC1 | 179 |

### C11H14BrF2N7O3

| isomer | relative enthalpy (kJ/mol) |
| --- | --- |
| CN[C@]1(C(C)=O)[C@H](O)[C@]1(N/C(Br)=N/O)/C(=N\c1cnn[nH]1)C(F)F | 0 |
| CN[C@]1(C(C)=O)[C@H](O)[C@@]1(N/C(Br)=N/O)/C(=N/c1cnn[nH]1)C(F)F | 5 |
| CN[C@]1(C(C)=O)[C@H](O)[C@]1(N/C(Br)=N\O)/C(=N\c1cnn[nH]1)C(F)F | 6 |
| CN[C@]1(C(C)=O)[C@H](O)[C@]1(N/C(Br)=N\O)/C(=N/c1cnn[nH]1)C(F)F | 14 |

### C3H7NO2S2

| isomer | relative enthalpy (kJ/mol) |
| --- | --- |
| NCSSCC(=O)O | 0 |
| O=C(NCS)OCS | 16 |
| N[C@H](S)C(=O)OCS | 56 |
| CS(=O)(=O)CC(N)=S | 65 |
| NS(=O)(=O)[C@H]1CCS1 | 120 |
| CS(=O)(=O)C(=N)CS | 136 |
| CS(=O)(=O)C(=S)CN | 166 |
| CS(=O)(=O)[N@]1C[C@H]1S | 194 |
| CS(=O)(=O)[C@H]1N[C@@H]1S | 207 |
| CCSSC[N+](=O)[O-] | 308 |
| CSCSC[N+](=O)[O-] | 333 |

### C4H5NS2

| isomer | relative enthalpy (kJ/mol) |
| --- | --- |
| Cc1csc(S)n1 | 0 |
| Nc1cscc1S | 12 |
| CSc1nccs1 | 17 |
| CSc1cscn1 | 24 |
| Nc1ccc(S)s1 | 27 |
| CSc1cncs1 | 29 |